Calculated conformers (gas phase, atoms numbered as in the SMILES, hydrogens last, ±0.4 kJ/mol)

C1CC[C@H]2CCCC[C@]23SCC[C@@H]3CC1

conformer	shape	relative energy (kJ/mol)
1	C3 on C4 axial; S10 on C9 axial; C13 on C9 equatorial	0.00
2	C3 on C4 axial; S10 on C9 axial; C13 on C9 equatorial	20.00
3	C3 on C4 equatorial; S10 on C9 equatorial; C13 on C9 axial	25.60

C1CC[C@H]2CCCC[C@@]23SCC[C@H]3CC1

conformer	shape	relative energy (kJ/mol)
1	C3 on C4 equatorial; S10 on C9 axial; C13 on C9 equatorial	0.00
2	C3 on C4 equatorial; S10 on C9 axial; C13 on C9 equatorial	9.96
3	C3 on C4 equatorial; S10 on C9 axial; C13 on C9 equatorial	18.52
4	differs in other angles	30.28

C1CC[C@H]2CCCC[C@@]23SCC[C@@H]3CC1

conformer	shape	relative energy (kJ/mol)
1	C3 on C4 equatorial; S10 on C9 axial; C13 on C9 equatorial	0.00
2	C3 on C4 equatorial; S10 on C9 axial; C13 on C9 equatorial	14.64
3	differs in other angles	32.17

C1CC[C@H]2CCCC[C@H]2COC1

conformer	shape	relative energy (kJ/mol)
1	C3 on C4 axial; C10 on C9 equatorial	0.00
2	C3 on C4 axial; C10 on C9 equatorial	6.12
3	C3 on C4 equatorial; C10 on C9 axial	10.08
4	C3 on C4 equatorial; C10 on C9 axial	17.78
5	differs in other angles	22.66

C1CC[C@H]2CCCC[C@@H]2NC1

conformer	shape	relative energy (kJ/mol)
1	C3 on C4 equatorial; N10 on C9 equatorial	0.00
2	C3 on C4 equatorial; N10 on C9 equatorial	13.94
3	differs in other angles	18.54
4	differs in other angles	21.30

C1CC[C@H]2CCCC[C@H]3CCC[C@]23CC1

conformer	shape	relative energy (kJ/mol)
1	differs in other angles	0.00
2	differs in other angles	7.90
3	differs in other angles	13.75